**Weakest bonds (calculated, gas phase, 298.15 K, machine-learned potential, ±0.02 eV)**

| molecule | weakest bond | bond dissociation enthalpy (eV) |
| --- | --- | --- |
| O=[N+]([O-])NCCCS | N-N | 2.222 |